## Calculated electron affinities of radicals (gas phase, 298.15 K, from a machine-learned potential, ±0.5 kcal/mol)

radical: anion; electron affinity (kcal/mol)
C=CC([O])CO: C=CC([O-])CO; 60.3
C=CC(O)C[O]: C=CC(O)C[O-]; 58.7
CN(C)CCCCC[S]: CN(C)CCCCC[S-]; 47.6
[CH2]S(=O)(=O)OCC1CO1: [CH2-]S(=O)(=O)OCC1CO1; 59.8
[O]Cc1ccc(S)cn1: [O-]Cc1ccc(S)cn1; 53.7
OCc1ccc([S])cn1: OCc1ccc([S-])cn1; 63.6
[NH]CNc1cccnc1: [NH-]CNc1cccnc1; 36.1
NC[N]c1cccnc1: NC[N-]c1cccnc1; 45.4
[C]#CCC(C)C: [C-]#CCC(C)C; 66.7
[O]B(O)c1cnsc1: [O-]B(O)c1cnsc1; 82.2
O=C[C]1CCCOC1: O=C[C-]1CCCOC1; 43.7
C=CC=CC(=O)[CH]Cl: C=CC=CC(=O)[CH-]Cl; 51.0